## Reaction thermochemistry, calculated (isolated molecules, 298.15 K, from a machine-learned potential, ±0.04 eV)

reaction	type	heat of reaction (eV)	ΔG (eV)
O=C(O)Cc1cccc2ccccc12 (1-carboxymethylnaphthalene) + ClCl (chlorine) = O=C(O)Cc1cccc2c(Cl)cccc12 + Cl (hydrogen chloride)	chlorination of the aromatic ring	-1.263	-1.236